## Electron affinities of radicals, calculated (isolated molecules, 298.15 K, from a machine-learned potential, ±1.8 kJ/mol)

radical         anion          electron affinity (kJ/mol)
O=CC1=N[N]N=C1  O=Cc1cn[n-]n1  404.2